# Computed electron affinities of radicals (isolated molecules, 298.15 K, ±2 kJ/mol)

radical: anion, electron affinity (kJ/mol)
- [CH2]C(=O)C1CCCC1N: [CH2-]C(=O)C1CCCC1N, 198.7
- CC(=O)[C]1CCCC1N: CC(=O)[C-]1CCCC1N, 164.8
- CC(=O)C1CCCC1[NH]: CC(=O)C1CCCC1[NH-], 131.2
- [CH2]C(=O)C1CCCC1N(C)C: [CH2-]C(=O)C1CCCC1N(C)C, 192.8
- CC(=O)[C]1CCCC1N(C)C: CC(=O)[C-]1CCCC1N(C)C, 158.5
- [CH2]C(=O)C1CCCC1O: [CH2-]C(=O)C1CCCC1O, 230.4
- CC(=O)[C]1CCCC1O: CC(=O)[C-]1CCCC1O, 183.7
- CC(=O)C1CCCC1[O]: CC(=O)C1CCCC1[O-], 238.6
- CC(=O)C1CCCC1OP([O])(=O)O: CC(=O)C1CCCC1OP(=O)([O-])O, 436.8